## Effects of one substituent, computed (gas phase, 298.15 K, ±2 kJ/mol)

### Deprotonation enthalpy

substituent: molecule | product | deprotonation enthalpy (kJ/mol)
cyano: N#CCC(N)CCN | N#C[CH-]C(N)CCN | 1552
formyl: NCCC(N)CC=O | NCCC(N)[CH-]C=O | 1496
methylsulfonyl: CS(=O)(=O)CC(N)CCN | CS(=O)(=O)[CH-]C(N)CCN | 1517
carbamoyl: NCCC(N)CC(N)=O | NCCC(N)[CH-]C(N)=O | 1553
methoxycarbonyl: COC(=O)CC(N)CCN | COC(=O)[CH-]C(N)CCN | 1536
carboxy: NCCC(N)CC(=O)O | NCCC(N)[CH-]C(=O)O | 1511
nitro: NCCC(N)C[N+](=O)[O-] | NCCC(N)[CH-][N+](=O)[O-] | 1476
acetyl: CC(=O)CC(N)CCN | CC(=O)[CH-]C(N)CCN | 1507

### Imine formation with methylamine with CN

substituent: molecule | product | reaction enthalpy (kJ/mol)
propargyl: C#CCC(=O)CCN | C#CCC(CCN)=NC + O | 2
chloromethyl: NCCC(=O)CCl | CN=C(CCl)CCN + O | -1
phenyl: NCCC(=O)c1ccccc1 | CN=C(CCN)c1ccccc1 + O | 7
hydroxymethyl: NCCC(=O)CO | CN=C(CO)CCN + O | 9
vinyl: C=CC(=O)CCN | C=CC(CCN)=NC + O | -1
fluoromethyl: NCCC(=O)CF | CN=C(CF)CCN + O | 2
cyanomethyl: N#CCC(=O)CCN | CN=C(CC#N)CCN + O | -3
H: NCCC=O | CN=CCCN + O | -20

### Proton affinity

substituent: molecule | product | proton affinity (kJ/mol)
hydroxy: CC(C)c1ccc2ccc(O)cc2n1 | CC(C)c1ccc2ccc(O)cc2[nH+]1 | 981
carboxy: CC(C)c1ccc2ccc(C(=O)O)cc2n1 | CC(C)c1ccc2ccc(C(=O)O)cc2[nH+]1 | 960
ethyl: CCc1ccc2ccc(C(C)C)nc2c1 | CCc1ccc2ccc(C(C)C)[nH+]c2c1 | 986
mercapto: CC(C)c1ccc2ccc(S)cc2n1 | CC(C)c1ccc2ccc(S)cc2[nH+]1 | 976
aminomethyl: CC(C)c1ccc2ccc(CN)cc2n1 | CC(C)c1ccc2ccc(CN)cc2[nH+]1 | 992
hydroxymethyl: CC(C)c1ccc2ccc(CO)cc2n1 | CC(C)c1ccc2ccc(CO)cc2[nH+]1 | 988
cyano: CC(C)c1ccc2ccc(C#N)cc2n1 | CC(C)c1ccc2ccc(C#N)cc2[nH+]1 | 937
acetyl: CC(=O)c1ccc2ccc(C(C)C)nc2c1 | CC(=O)c1ccc2ccc(C(C)C)[nH+]c2c1 | 963
bromo: CC(C)c1ccc2ccc(Br)cc2n1 | CC(C)c1ccc2ccc(Br)cc2[nH+]1 | 962
acetoxy: CC(=O)Oc1ccc2ccc(C(C)C)nc2c1 | CC(=O)Oc1ccc2ccc(C(C)C)[nH+]c2c1 | 981
formyl: CC(C)c1ccc2ccc(C=O)cc2n1 | CC(C)c1ccc2ccc(C=O)cc2[nH+]1 | 952
methoxycarbonyl: COC(=O)c1ccc2ccc(C(C)C)nc2c1 | COC(=O)c1ccc2ccc(C(C)C)[nH+]c2c1 | 968
chloro: CC(C)c1ccc2ccc(Cl)cc2n1 | CC(C)c1ccc2ccc(Cl)cc2[nH+]1 | 962
methylsulfonyl: CC(C)c1ccc2ccc(S(C)(=O)=O)cc2n1 | CC(C)c1ccc2ccc(S(C)(=O)=O)cc2[nH+]1 | 950
methyl: Cc1ccc2ccc(C(C)C)nc2c1 | Cc1ccc2ccc(C(C)C)[nH+]c2c1 | 984
fluoro: CC(C)c1ccc2ccc(F)cc2n1 | CC(C)c1ccc2ccc(F)cc2[nH+]1 | 962
ethynyl: C#Cc1ccc2ccc(C(C)C)nc2c1 | C#Cc1ccc2ccc(C(C)C)[nH+]c2c1 | 970
methylthio: CSc1ccc2ccc(C(C)C)nc2c1 | CSc1ccc2ccc(C(C)C)[nH+]c2c1 | 984
trifluoromethyl: CC(C)c1ccc2ccc(C(F)(F)F)cc2n1 | CC(C)c1ccc2ccc(C(F)(F)F)cc2[nH+]1 | 948
tert-butyl: CC(C)c1ccc2ccc(C(C)(C)C)cc2n1 | CC(C)c1ccc2ccc(C(C)(C)C)cc2[nH+]1 | 991
nitro: CC(C)c1ccc2ccc([N+](=O)[O-])cc2n1 | CC(C)c1ccc2ccc([N+](=O)[O-])cc2[nH+]1 | 935
carbamoyl: CC(C)c1ccc2ccc(C(N)=O)cc2n1 | CC(C)c1ccc2ccc(C(N)=O)cc2[nH+]1 | 965
cyclopropyl: CC(C)c1ccc2ccc(C3CC3)cc2n1 | CC(C)c1ccc2ccc(C3CC3)cc2[nH+]1 | 990
dimethylamino: CC(C)c1ccc2ccc(N(C)C)cc2n1 | CC(C)c1ccc2ccc(N(C)C)cc2[nH+]1 | 1017
isopropyl: CC(C)c1ccc2ccc(C(C)C)nc2c1 | CC(C)c1ccc2ccc(C(C)C)[nH+]c2c1 | 987
H: CC(C)c1ccc2ccccc2n1 | CC(C)c1ccc2ccccc2[nH+]1 | 975
acetamido: CC(=O)Nc1ccc2ccc(C(C)C)nc2c1 | CC(=O)Nc1ccc2ccc(C(C)C)[nH+]c2c1 | 998
amino: CC(C)c1ccc2ccc(N)cc2n1 | CC(C)c1ccc2ccc(N)cc2[nH+]1 | 1003
methoxy: COc1ccc2ccc(C(C)C)nc2c1 | COc1ccc2ccc(C(C)C)[nH+]c2c1 | 989
vinyl: C=Cc1ccc2ccc(C(C)C)nc2c1 | C=Cc1ccc2ccc(C(C)C)[nH+]c2c1 | 980